**Isomers, computed (isolated molecules, 298.15 K, ±0.9 kJ/mol)**

C6H12BFO2:

isomer: relative enthalpy (kJ/mol)
OB(O)[C@@H]1CCCC[C@@H]1F: 0.0
OB(O)[C@@H]1CCCC[C@H]1F: 9.2

C7H11NO3:

CC(=O)N[C@@H]1CO[C@H](C=O)C1: 0.0
CC(=O)N[C@@H]1CO[C@@H](C=O)C1: 7.3

C6H12N2O2S:

CN(C)C[C@@](O)(C#N)[S@](C)=O: 0.0
CN(C)C[C@@](O)(C#N)[S@@](C)=O: 2.3